**Bond strengths, computed (isolated molecules, 298.15 K, some bonds left out, machine-learned potential, ±0.5 kcal/mol)**

Cc1cccn1P(CC(N)=O)CC(F)(F)F

| bond | radicals formed | bond dissociation enthalpy (kcal/mol) |
| --- | --- | --- |
| C-F | Cc1cccn1P(C[C](F)F)CC(N)=O + [F] | 126.1 |
| C-H | Cc1[c]ccn1P(CC(N)=O)CC(F)(F)F + [H] | 119.5 |
| C-H | Cc1c[c]cn1P(CC(N)=O)CC(F)(F)F + [H] | 118.8 |
| C-H | Cc1cc[c]n1P(CC(N)=O)CC(F)(F)F + [H] | 118.5 |
| N-H | Cc1cccn1P(CC([NH])=O)CC(F)(F)F + [H] | 113.4 |
| C-C | [CH3] + NC(=O)CP(CC(F)(F)F)n1[c]ccc1 | 110.4 |
| C-N | Cc1cccn1P(C[C]=O)CC(F)(F)F + [NH2] | 100.7 |
| C-H | Cc1cccn1P([CH]C(F)(F)F)CC(N)=O + [H] | 97.7 |
| C-C | [CH2]P(CC(N)=O)n1cccc1C + F[C](F)F | 94.4 |
| C-H | Cc1cccn1P([CH]C(N)=O)CC(F)(F)F + [H] | 93.6 |
| C-H | [CH2]c1cccn1P(CC(N)=O)CC(F)(F)F + [H] | 87.1 |
| C-C | [CH2]P(CC(F)(F)F)n1cccc1C + N[C]=O | 83.9 |
| C-P | Cc1cccn1[P]CC(N)=O + [CH2]C(F)(F)F | 73.5 |
| C-P | Cc1cccn1[P]CC(F)(F)F + [CH2]C(N)=O | 70.4 |

Cc1cccnc1NS(=O)(=O)c1ncno1

| bond | radicals formed | bond dissociation enthalpy (kcal/mol) |
| --- | --- | --- |
| C-H | Cc1cccnc1NS(=O)(=O)c1n[c]no1 + [H] | 119.1 |
| C-H | Cc1c[c]cnc1NS(=O)(=O)c1ncno1 + [H] | 114.1 |
| C-H | Cc1[c]ccnc1NS(=O)(=O)c1ncno1 + [H] | 112.7 |
| C-H | Cc1cc[c]nc1NS(=O)(=O)c1ncno1 + [H] | 109.0 |
| C-C | [CH3] + O=S(=O)(Nc1[c]cccn1)c1ncno1 | 105.8 |
| C-N | Cc1[c]nccc1 + [NH]S(=O)(=O)c1ncno1 | 105.1 |
| N-H | Cc1cccnc1[N]S(=O)(=O)c1ncno1 + [H] | 94.9 |
| C-H | [CH2]c1cccnc1NS(=O)(=O)c1ncno1 + [H] | 90.5 |
| C-S | Cc1cccnc1N[S](=O)=O + [c]1ncno1 | 81.0 |
| N-S | Cc1cccnc1[NH] + O=[S](=O)c1ncno1 | 67.1 |

Cc1ccn(C(=Nc2cncc3c2CC3)C(F)F)n1

| bond | radicals formed | bond dissociation enthalpy (kcal/mol) |
| --- | --- | --- |
| C-H | Cc1[c]cn(C(=Nc2cncc3c2CC3)C(F)F)n1 + [H] | 120.5 |
| C-H | Cc1c[c]n(C(=Nc2cncc3c2CC3)C(F)F)n1 + [H] | 118.6 |
| C-C | [CH3] + FC(F)C(=Nc1cncc2c1CC2)n1cc[c]n1 | 110.3 |
| C-H | Cc1ccn(C(=Nc2cn[c]c3c2CC3)C(F)F)n1 + [H] | 107.8 |
| C-H | Cc1ccn(C(=Nc2[c]ncc3c2CC3)C(F)F)n1 + [H] | 106.7 |
| C-F | Cc1ccn(C([CH]F)=Nc2cncc3c2CC3)n1 + [F] | 106.2 |
| C-N | Cc1ccn(C(=[N])C(F)F)n1 + [c]1cncc2c1CC2 | 96.3 |
| C-N | CC1=N[N]C=C1 + FC(F)[C]=Nc1cncc2c1CC2 | 93.9 |
| C-H | Cc1ccn(C(=Nc2cncc3c2C[CH]3)C(F)F)n1 + [H] | 93.7 |
| C-H | Cc1ccn(C(=Nc2cncc3c2CC3)[C](F)F)n1 + [H] | 93.6 |
| C-H | Cc1ccn(C(=Nc2cncc3c2[CH]C3)C(F)F)n1 + [H] | 93.1 |
| C-H | [CH2]c1ccn(C(=Nc2cncc3c2CC3)C(F)F)n1 + [H] | 91.7 |
| C-C | Cc1ccn([C]=Nc2cncc3c2CC3)n1 + F[CH]F | 89.2 |

Cc1ccnc(C(=O)O)c1C#N

| bond | radicals formed | bond dissociation enthalpy (kcal/mol) |
| --- | --- | --- |
| C-C | Cc1[c]c(C(=O)O)ncc1 + [C]#N | 131.3 |
| C-H | Cc1[c]cnc(C(=O)O)c1C#N + [H] | 114.6 |
| O-H | Cc1ccnc(C([O])=O)c1C#N + [H] | 112.3 |
| C-O | Cc1ccnc([C]=O)c1C#N + [OH] | 111.8 |
| C-H | Cc1c[c]nc(C(=O)O)c1C#N + [H] | 109.6 |
| C-C | [CH3] + N#Cc1[c]ccnc1C(=O)O | 108.1 |
| C-C | Cc1ccn[c]c1C#N + O=[C]O | 99.2 |
| C-H | [CH2]c1ccnc(C(=O)O)c1C#N + [H] | 91.2 |

Cc1ccnc(NN)n1

| bond | radicals formed | bond dissociation enthalpy (kcal/mol) |
| --- | --- | --- |
| C-H | Cc1[c]cnc(NN)n1 + [H] | 115.6 |
| C-H | Cc1c[c]nc(NN)n1 + [H] | 106.5 |
| C-C | [CH3] + NNc1n[c]ccn1 | 100.0 |
| C-H | [CH2]c1ccnc(NN)n1 + [H] | 92.1 |
| N-H | Cc1ccnc(N[NH])n1 + [H] | 81.1 |
| N-H | Cc1ccnc([N]N)n1 + [H] | 79.9 |
| N-N | Cc1ccnc([NH])n1 + [NH2] | 67.2 |

Cc1ccnnc1

| bond | radicals formed | bond dissociation enthalpy (kcal/mol) |
| --- | --- | --- |
| C-H | Cc1[c]cnnc1 + [H] | 111.2 |
| C-H | Cc1c[c]nnc1 + [H] | 108.5 |
| C-H | Cc1[c]nncc1 + [H] | 108.0 |
| C-C | [CH3] + [c]1ccnnc1 | 103.0 |
| C-H | [CH2]c1ccnnc1 + [H] | 90.5 |

Cc1ccnnn1

| bond | radicals formed | bond dissociation enthalpy (kcal/mol) |
| --- | --- | --- |
| C-H | Cc1[c]cnnn1 + [H] | 110.7 |
| C-C | [CH3] + [c]1ccnnn1 | 101.1 |
| C-H | [CH2]c1ccnnn1 + [H] | 92.2 |

Cc1ccns1

| bond | radicals formed | bond dissociation enthalpy (kcal/mol) |
| --- | --- | --- |
| C-H | Cc1[c]cns1 + [H] | 116.2 |
| C-H | Cc1c[c]ns1 + [H] | 110.3 |
| C-C | [CH3] + [c]1ccns1 | 108.1 |
| C-H | [CH2]c1ccns1 + [H] | 88.9 |